Calculated positions (Å), a relaxed molecule. Atoms in no particular order

atom x y z
C1 2.226 0.160 -2.526
O2 0.187 1.436 -2.490
H3 -1.811 -0.232 1.327
H4 0.215 -2.144 0.126
H5 -1.229 0.732 -0.750
O6 -3.005 -1.586 -0.441
H7 3.063 0.418 -1.880
H8 -3.571 -1.646 -1.212
H9 1.059 2.747 2.253
H10 1.955 1.844 1.057
C11 -0.437 0.628 -0.011
H12 1.578 0.577 3.346
H13 2.370 0.583 -3.514
C14 -0.789 -0.449 1.005
C15 -1.691 -1.989 -0.813
C16 1.018 1.860 1.621
C17 -0.799 -1.855 0.403
C18 0.120 -0.392 2.202
H19 0.101 -1.250 2.866
H20 -1.067 2.233 1.221
C21 0.950 0.684 -1.937
H22 2.181 -0.925 -2.587
C23 -0.166 1.960 0.666
H24 0.000 2.728 -0.090
H25 -1.142 -2.554 1.168
C26 0.935 0.629 2.476
H27 -1.689 -3.027 -1.154
O28 0.761 0.192 -0.702
H29 -1.319 -1.365 -1.631

SMILES: CC(=O)O[C@@H]1CCC=C[C@@H]1CCO